Calculated forces (±0.2 kcal/mol/Å), one bond to hydrogen stretched or pressed. Atoms in the order of the SMILES, hydrogens last

| molecule | bond | relaxed length (Å) | length (Å) | force on H, away from its neighbour (kcal/mol/Å) | energy above the relaxed shape (kcal/mol) |
| --- | --- | --- | --- | --- | --- |
| N[C@H](CCl)[C@H]1CO1 | C6–H14 | 1.082 | 0.996 | 88.8 | 3.5 |
| C#CCC/C(=N\C)NC(C)=O | C10–H22 | 1.089 | 1.197 | -60.9 | 3.6 |